Bond dissociation enthalpies of CPOC(C)=O (computed, isolated molecules, 298.15 K, from a machine-learned potential, ±0.018 eV):

| bond | radicals formed | bond dissociation enthalpy (eV) |
| --- | --- | --- |
| C-P | [CH3] + CC(=O)O[PH] | 3.194 |
| O-P | C[PH] + CC([O])=O | 3.675 |
| C-O | CP[O] + C[C]=O | 3.042 |
| C-C | CPO[C]=O + [CH3] | 4.072 |
| C-H | [CH2]POC(C)=O + [H] | 4.303 |
| P-H | C[P]OC(C)=O + [H] | 3.449 |
| C-H | [CH2]C(=O)OPC + [H] | 4.262 |